## Conformers (calculated, isolated molecules, atoms numbered as in the SMILES, hydrogens last, machine-learned potential, ±0.1 kcal/mol)

### CC(=O)c1cc2cccc(C)c2[nH]1

| conformer | shape | relative energy (kcal/mol) |
| --- | --- | --- |
| 1 | C1-C2-C4-C5 1° | 0.00 |
| 2 | C1-C2-C4-C5 -180° | 4.46 |

### CC(=O)c1cc2cccc(CN)c2[nH]1

| conformer | shape | relative energy (kcal/mol) |
| --- | --- | --- |
| 1 | C1-C2-C4-C5 1°; C9-C10-C11-N12 140°; C10-C11-N12-H24 177° | 0.00 |
| 2 | C1-C2-C4-C5 0°; C9-C10-C11-N12 101°; C10-C11-N12-H24 57° | 2.82 |
| 3 | C1-C2-C4-C5 180°; C9-C10-C11-N12 140°; C10-C11-N12-H24 179°; hydrogen bond N14-H···N12 2.25 Å | 3.06 |
| 4 | C1-C2-C4-C5 0°; C9-C10-C11-N12 69°; C10-C11-N12-H24 58° | 4.07 |

### CC(=O)c1cc2cccc(CO)c2[nH]1

| conformer | shape | relative energy (kcal/mol) |
| --- | --- | --- |
| 1 | C1-C2-C4-C5 2°; C9-C10-C11-O12 137°; C10-C11-O12-H24 -60° | 0.00 |
| 2 | C1-C2-C4-C5 0°; C9-C10-C11-O12 -141°; C10-C11-O12-H24 -178° | 1.05 |
| 3 | C1-C2-C4-C5 179°; C9-C10-C11-O12 138°; C10-C11-O12-H24 -62° | 3.27 |